## Calculated reaction enthalpies from bond strengths (gas phase, 298.15 K, bond dissociation enthalpies in kcal/mol, ±0.6 kcal/mol)

CC(=O)CC(C#N)c1ccc(C)cc1 + chloromethane (CCl) → methane (C) + CC(=O)CC(C#N)c1ccc(CCl)cc1: ΔH -3.0 kcal/mol
  broken: H-C in CC(=O)CC(C#N)c1ccc(C)cc1 90.4, C-Cl in chloromethane (CCl) 83.6
  formed: H-C in methane (C) 104.7, C-Cl in CC(=O)CC(C#N)c1ccc(CCl)cc1 72.3